Computed conformers (gas phase, atoms numbered as in the SMILES, hydrogens last, from a machine-learned potential, ±0.004 eV)

C#CC[C@@H]1C=C(c2ccc(F)cc2)C1:

{"conformer": "1", "shape": "C2-C3-C4-C5 170°; C5-C6-C7-C8 -180°", "relative_energy_ev": 0.000}
{"conformer": "2", "shape": "C2-C3-C4-C5 50°; C5-C6-C7-C8 0°", "relative_energy_ev": 0.016}

C#CC[C@@H]1C=C(c2cccs2)C1:

{"conformer": "1", "shape": "C2-C3-C4-C5 -70°; C5-C6-C7-C8 179°", "relative_energy_ev": 0.000}
{"conformer": "2", "shape": "C2-C3-C4-C5 51°; C5-C6-C7-C8 180°", "relative_energy_ev": 0.013}
{"conformer": "3", "shape": "C2-C3-C4-C5 170°; C5-C6-C7-C8 0°", "relative_energy_ev": 0.030}
{"conformer": "4", "shape": "C2-C3-C4-C5 -71°; C5-C6-C7-C8 -1°", "relative_energy_ev": 0.032}
{"conformer": "5", "shape": "C2-C3-C4-C5 51°; C5-C6-C7-C8 -1°", "relative_energy_ev": 0.047}

C#CC[C@@H]1C=CC1:

{"conformer": "1", "shape": "C2-C3-C4-C5 170°", "relative_energy_ev": 0.000}
{"conformer": "2", "shape": "C2-C3-C4-C5 -71°", "relative_energy_ev": 0.003}
{"conformer": "3", "shape": "C2-C3-C4-C5 50°", "relative_energy_ev": 0.023}

C1=C(C2CC2)C[C@@H]1Oc1ccccc1:

{"conformer": "1", "shape": "C1-C2-C3-C4 76°; C6-C7-O8-C9 77°; C7-O8-C9-C10 178°", "relative_energy_ev": 0.000}
{"conformer": "2", "shape": "C1-C2-C3-C4 -10°; C6-C7-O8-C9 77°; C7-O8-C9-C10 -6°", "relative_energy_ev": 0.006}
{"conformer": "3", "shape": "C1-C2-C3-C4 73°; C6-C7-O8-C9 -175°; C7-O8-C9-C10 1°", "relative_energy_ev": 0.009}

C1=C(C2CCC2)CC1:

{"conformer": "1", "shape": "C1-C2-C3-C4 129°", "relative_energy_ev": 0.000}
{"conformer": "2", "shape": "C1-C2-C3-C4 108°", "relative_energy_ev": 0.007}
{"conformer": "3", "shape": "C1-C2-C3-C4 -131°", "relative_energy_ev": 0.031}
{"conformer": "4", "shape": "C1-C2-C3-C4 175°", "relative_energy_ev": 0.118}

C1=C(C2CCC2)C[C@@H]1Cc1ccccc1:

{"conformer": "1", "shape": "C1-C2-C3-C4 -3°; C7-C8-C9-C10 -51°; C8-C9-C10-C11 96°", "relative_energy_ev": 0.000}
{"conformer": "2", "shape": "C1-C2-C3-C4 131°; C7-C8-C9-C10 -167°; C8-C9-C10-C11 -84°", "relative_energy_ev": 0.002}
{"conformer": "3", "shape": "C1-C2-C3-C4 129°; C7-C8-C9-C10 73°; C8-C9-C10-C11 -97°", "relative_energy_ev": 0.005}
{"conformer": "4", "shape": "C1-C2-C3-C4 107°; C7-C8-C9-C10 70°; C8-C9-C10-C11 -103°", "relative_energy_ev": 0.013}
{"conformer": "5", "shape": "C1-C2-C3-C4 128°; C7-C8-C9-C10 -51°; C8-C9-C10-C11 97°", "relative_energy_ev": 0.018}